# Calculated reaction enthalpies from bond strengths (isolated molecules, 298.15 K, bond dissociation enthalpies in kcal/mol, ±0.4 kcal/mol)

CSCCC(C)Cl + C (methane) → CCl (chloromethane) + CCCCSC
Broken: Cl-C in CSCCC(C)Cl 86.1, C-H in C (methane) 104.7
Formed: Cl-C in CCl (chloromethane) 83.6, C-H in CCCCSC 98.7
ΔH = 190.8 - 182.3 = 8.5 kcal/mol

COC=[N+]=[N-] + C (methane) → CC=[N+]=[N-] + CO (methanol)
Broken: C-O in COC=[N+]=[N-] 75.1, C-H in C (methane) 104.7
Formed: C-C in CC=[N+]=[N-] 86.1, O-H in CO (methanol) 104.7
ΔH = 179.8 - 190.8 = -11.0 kcal/mol